Calculated positions (Å), relaxed positions (Å), forces (eV/Å, ±0.009) and work on the way back, half of force times distance (eV), a distorted molecule. Atoms in the order of the SMILES, hydrogens last

NC(=O)[C@H](O)/C=C\C(F)(F)F

17
positions, relaxed positions, forces, work
N 1.207 1.244 -1.242 1.207 1.244 -1.242 -0.027 0.078 -0.004 0.000
C 0.052 1.691 -0.716 0.052 1.691 -0.716 0.026 -0.010 -0.004 0.000
O -0.292 2.859 -0.714 -0.292 2.859 -0.714 0.006 -0.005 -0.007 0.000
C -0.863 0.634 -0.078 -0.863 0.634 -0.078 0.011 -0.024 0.007 0.000
O -2.052 1.261 0.312 -2.052 1.261 0.312 -0.018 0.002 0.004 0.000
C -0.200 0.035 1.131 -0.200 0.035 1.131 0.034 -0.012 0.097 0.000
C 0.285 -1.199 1.256 0.285 -1.199 1.256 -0.229 0.454 -0.119 0.000
C 0.254 -2.227 0.171 0.254 -2.227 0.171 -2.073 3.913 -0.891 0.000
F 0.842 -3.246 0.518 0.892 -3.335 0.548 2.909 -5.034 1.749 0.323
F -0.983 -2.578 -0.186 -0.983 -2.578 -0.186 -0.697 0.180 -0.271 0.000
F 0.863 -1.795 -0.960 0.863 -1.795 -0.960 0.069 0.492 -0.571 0.000
H 1.816 1.903 -1.692 1.816 1.903 -1.692 -0.012 -0.009 0.008 0.000
H 1.424 0.267 -1.265 1.424 0.267 -1.265 0.003 -0.060 0.005 0.000
H -1.075 -0.132 -0.827 -1.075 -0.132 -0.827 0.003 0.002 0.005 0.000
H -1.921 2.199 0.102 -1.921 2.199 0.102 0.000 0.012 -0.002 0.000
H -0.144 0.703 1.981 -0.144 0.703 1.981 -0.007 0.032 -0.007 0.000
H 0.735 -1.533 2.179 0.735 -1.533 2.179 0.001 -0.012 0.003 0.000

Sum of the work: 0.323 eV. Energy above the relaxed shape: 0.289 eV